Bond dissociation enthalpy by substituent, calculated (isolated molecules, 298.15 K, ±0.02 eV):

{"substituent": "4-chlorophenyl", "molecule": "CC(=O)OC(O)(C#N)Cc1ccc(Cl)cc1", "product": "CC(=O)OC(O)(C#N)[CH]c1ccc(Cl)cc1 + [H]", "bond_dissociation_enthalpy_ev": 4.028}
{"substituent": "4-pyridyl", "molecule": "CC(=O)OC(O)(C#N)Cc1ccncc1", "product": "CC(=O)OC(O)(C#N)[CH]c1ccncc1 + [H]", "bond_dissociation_enthalpy_ev": 4.039}
{"substituent": "methylthio", "molecule": "CSCC(O)(C#N)OC(C)=O", "product": "CS[CH]C(O)(C#N)OC(C)=O + [H]", "bond_dissociation_enthalpy_ev": 4.116}
{"substituent": "trimethylsilyl", "molecule": "CC(=O)OC(O)(C#N)C[Si](C)(C)C", "product": "CC(=O)OC(O)(C#N)[CH][Si](C)(C)C + [H]", "bond_dissociation_enthalpy_ev": 4.337}
{"substituent": "cyclobutyl", "molecule": "CC(=O)OC(O)(C#N)CC1CCC1", "product": "CC(=O)OC(O)(C#N)[CH]C1CCC1 + [H]", "bond_dissociation_enthalpy_ev": 4.396}
{"substituent": "propargyl", "molecule": "C#CCCC(O)(C#N)OC(C)=O", "product": "C#CC[CH]C(O)(C#N)OC(C)=O + [H]", "bond_dissociation_enthalpy_ev": 4.461}
{"substituent": "H", "molecule": "CC(=O)OC(C)(O)C#N", "product": "[CH2]C(O)(C#N)OC(C)=O + [H]", "bond_dissociation_enthalpy_ev": 4.574}